**Conformers (computed, isolated molecules, atoms numbered as in the SMILES, hydrogens last, ±0.4 kJ/mol)**

**COc1ccccc1[C@@H](CN(N)[C@@H]1CCCCO1)B(O)O**

{"conformer": "1", "shape": "C1-O2-C3-C4 11°; C7-C8-C9-C10 103°; C8-C9-C10-N11 -163°; C9-C10-N11-N12 -91°; C10-N11-N12-H32 158°; N11 on C13 equatorial", "energy_above_the_lowest_kj_per_mol": 0.00}
{"conformer": "2", "shape": "C1-O2-C3-C4 -5°; C7-C8-C9-C10 119°; C8-C9-C10-N11 -172°; C9-C10-N11-N12 -64°; C10-N11-N12-H32 149°; N11 on C13 equatorial", "energy_above_the_lowest_kj_per_mol": 4.71}
{"conformer": "3", "shape": "C1-O2-C3-C4 -5°; C7-C8-C9-C10 117°; C8-C9-C10-N11 -168°; C9-C10-N11-N12 -169°; C10-N11-N12-H32 81°; N11 on C13 equatorial; hydrogen bond O20-H···O18 1.89 Å", "energy_above_the_lowest_kj_per_mol": 23.12}
{"conformer": "4", "shape": "C1-O2-C3-C4 -1°; C7-C8-C9-C10 -71°; C8-C9-C10-N11 -170°; C9-C10-N11-N12 -58°; C10-N11-N12-H32 154°", "energy_above_the_lowest_kj_per_mol": 50.70}

**COc1ccccc1[C@@H](CN(N)[C@H]1CCCCO1)B(O)O**

{"conformer": "1", "shape": "C1-O2-C3-C4 -6°; C7-C8-C9-C10 -12°; C8-C9-C10-N11 72°; C9-C10-N11-N12 77°; C10-N11-N12-H32 -82°; N11 on C13 equatorial", "energy_above_the_lowest_kj_per_mol": 0.00}
{"conformer": "2", "shape": "C1-O2-C3-C4 8°; C7-C8-C9-C10 130°; C8-C9-C10-N11 -159°; C9-C10-N11-N12 -55°; C10-N11-N12-H32 158°; N11 on C13 equatorial", "energy_above_the_lowest_kj_per_mol": 5.93}
{"conformer": "3", "shape": "C1-O2-C3-C4 6°; C7-C8-C9-C10 111°; C8-C9-C10-N11 -122°; C9-C10-N11-N12 -58°; C10-N11-N12-H32 45°; N11 on C13 equatorial", "energy_above_the_lowest_kj_per_mol": 11.36}
{"conformer": "4", "shape": "C1-O2-C3-C4 7°; C7-C8-C9-C10 -178°; C8-C9-C10-N11 70°; C9-C10-N11-N12 67°; C10-N11-N12-H32 85°; N11 on C13 equatorial", "energy_above_the_lowest_kj_per_mol": 12.47}